Computed conformers (isolated molecules, atoms numbered as in the SMILES, hydrogens last, from a machine-learned potential, ±0.1 kcal/mol)

**O=C1O[C@H](Cc2ccccc2)C[C@@H]1CO**

| conformer | shape | relative energy (kcal/mol) |
| --- | --- | --- |
| 1 | O3-C4-C5-C6 -66°; C4-C5-C6-C7 75°; C12-C13-C14-O15 179°; C13-C14-O15-H29 55°; hydrogen bond O15-H···O1 2.10 Å | 0.00 |
| 2 | O3-C4-C5-C6 178°; C4-C5-C6-C7 100°; C12-C13-C14-O15 180°; C13-C14-O15-H29 54°; hydrogen bond O15-H···O1 2.09 Å | 0.13 |
| 3 | O3-C4-C5-C6 177°; C4-C5-C6-C7 -79°; C12-C13-C14-O15 -62°; C13-C14-O15-H29 -74° | 0.41 |
| 4 | O3-C4-C5-C6 -65°; C4-C5-C6-C7 -102°; C12-C13-C14-O15 -60°; C13-C14-O15-H29 -73° | 0.77 |
| 5 | O3-C4-C5-C6 68°; C4-C5-C6-C7 -79°; C12-C13-C14-O15 179°; C13-C14-O15-H29 55°; hydrogen bond O15-H···O1 2.10 Å | 0.78 |

**CN(C)CC[C@H](Cl)CC(=O)O**

| conformer | shape | relative energy (kcal/mol) |
| --- | --- | --- |
| 1 | C1-N2-C4-C5 81°; N2-C4-C5-C6 89°; C4-C5-C6-Cl7 67°; C5-C6-C8-C9 -65°; C6-C8-C9-O10 -90°; hydrogen bond O11-H···N2 1.74 Å | 0.00 |
| 2 | C1-N2-C4-C5 171°; N2-C4-C5-C6 -54°; C4-C5-C6-Cl7 -66°; C5-C6-C8-C9 -71°; C6-C8-C9-O10 -6° | 1.04 |
| 3 | C1-N2-C4-C5 162°; N2-C4-C5-C6 -58°; C4-C5-C6-Cl7 -67°; C5-C6-C8-C9 64°; C6-C8-C9-O10 -58° | 3.13 |
| 4 | C1-N2-C4-C5 -70°; N2-C4-C5-C6 -173°; C4-C5-C6-Cl7 -67°; C5-C6-C8-C9 -71°; C6-C8-C9-O10 -18° | 3.17 |
| 5 | C1-N2-C4-C5 -164°; N2-C4-C5-C6 72°; C4-C5-C6-Cl7 61°; C5-C6-C8-C9 -166°; C6-C8-C9-O10 30° | 3.33 |

**CN(C)c1cccc(C(=O)CF)c1**

| conformer | shape | relative energy (kcal/mol) |
| --- | --- | --- |
| 1 | C1-N2-C4-C5 166°; C7-C8-C9-O10 -178°; C8-C9-C11-F12 -180° | 0.00 |
| 2 | C1-N2-C4-C5 18°; C7-C8-C9-O10 -165°; C8-C9-C11-F12 43° | 0.08 |
| 3 | C1-N2-C4-C5 -19°; C7-C8-C9-O10 -168°; C8-C9-C11-F12 46° | 0.09 |
| 4 | C1-N2-C4-C5 164°; C7-C8-C9-O10 -12°; C8-C9-C11-F12 -43° | 0.50 |
| 5 | C1-N2-C4-C5 18°; C7-C8-C9-O10 -1°; C8-C9-C11-F12 -179° | 0.85 |

**C1CSC[C@H](OC[C@@]23CCCC[C@H]2CSC3)C1**

| conformer | shape | relative energy (kcal/mol) |
| --- | --- | --- |
| 1 | C4-C5-O6-C7 159°; C5-O6-C7-C8 161°; O6-C7-C8-C9 59° | 0.00 |
| 2 | C4-C5-O6-C7 157°; C5-O6-C7-C8 167°; O6-C7-C8-C9 59° | 0.01 |
| 3 | C4-C5-O6-C7 170°; C5-O6-C7-C8 180°; O6-C7-C8-C9 57° | 0.75 |
| 4 | C4-C5-O6-C7 73°; C5-O6-C7-C8 172°; O6-C7-C8-C9 -63° | 1.97 |
| 5 | C4-C5-O6-C7 68°; C5-O6-C7-C8 178°; O6-C7-C8-C9 -66° | 2.48 |

**CO[C@H]1CCC[C@H]2CC[C@@H](C(=O)c3cccnn3)N(CCO)[C@@H]21**

| conformer | shape | relative energy (kcal/mol) |
| --- | --- | --- |
| 1 | C1-O2-C3-C4 74°; C9-C10-C11-O12 106°; C10-C11-C13-C14 175°; C10-N19-C20-C21 94°; N19-C20-C21-O22 61°; O2 on C3 equatorial; C8 on C7 equatorial; N19 on C23 equatorial; C6 on C7 equatorial; C11 on C10 axial; C20 on N19 axial; C3 on C23 equatorial; hydrogen bond O22-H···O2 2.11 Å | 0.00 |
| 2 | C1-O2-C3-C4 151°; C9-C10-C11-O12 3°; C10-C11-C13-C14 -149°; C10-N19-C20-C21 84°; N19-C20-C21-O22 -177°; O2 on C3 equatorial; C8 on C7 equatorial; N19 on C23 equatorial; C6 on C7 equatorial; C11 on C10 axial; C20 on N19 axial; C3 on C23 equatorial | 2.82 |
| 3 | C1-O2-C3-C4 73°; C9-C10-C11-O12 7°; C10-C11-C13-C14 -153°; C10-N19-C20-C21 114°; N19-C20-C21-O22 -178°; O2 on C3 equatorial; C8 on C7 equatorial; N19 on C23 equatorial; C6 on C7 equatorial; C11 on C10 axial; C20 on N19 axial; C3 on C23 equatorial | 3.34 |
| 4 | C1-O2-C3-C4 -78°; C9-C10-C11-O12 114°; C10-C11-C13-C14 169°; C10-N19-C20-C21 -84°; N19-C20-C21-O22 176°; O2 on C3 equatorial; C8 on C7 equatorial; N19 on C23 equatorial; C6 on C7 equatorial; C11 on C10 axial; C20 on N19 equatorial; C3 on C23 equatorial | 5.81 |
| 5 | C1-O2-C3-C4 163°; C9-C10-C11-O12 10°; C10-C11-C13-C14 -156°; C10-N19-C20-C21 88°; N19-C20-C21-O22 -177° | 6.11 |

**C1CC[C@H]2[C@@H](NC1)N[C@H]1CCC[C@H]21**

| conformer | shape | relative energy (kcal/mol) |
| --- | --- | --- |
| 1 | differs in other angles | 0.00 |
| 2 | differs in other angles | 1.71 |
| 3 | differs in other angles | 3.56 |
| 4 | differs in other angles | 4.05 |
| 5 | differs in other angles | 7.06 |